**Interaction energies of CC and c1cnc[nH]1, C···C, calculated (gas phase, molecules kept rigid in the shapes that they have in contact, zero with the same shapes far apart, ±0.4 kJ/mol)**

distance (Å): interaction energy (kJ/mol)
3.25: -3.3
3.45: -8.6
3.65: -9.7
3.85: -9.1
4.05: -7.9
4.35: -5.9
4.65: -4.2
5.15: -2.4
5.65: -1.4
6.65: -0.5
7.65: -0.2
9.65: -0.1